## Proton affinities of CC(=O)OCOC(=O)NCC(=O)O (calculated, gas phase, 298.15 K, machine-learned potential, ±2 kJ/mol)

ion formed: atom; proton affinity (kJ/mol)
CC(=O)OCOC(=[OH+])NCC(=O)O: O; 896
CC(=O)[OH+]COC(=O)NCC(=O)O: O; 804